Reaction energies (computed, gas phase, 298.15 K, from a machine-learned potential, ±0.02 eV)

| reaction | type | ΔH (eV) |
| --- | --- | --- |
| CC(=O)CCPC=O + NO (hydroxylamine) = CC(=O)CCPC=NO + O (water) | oxime formation | -0.590 |
| CC(=O)CCPC=O + ClCl (chlorine) = CC(=O)C(Cl)CPC=O + Cl (hydrogen chloride) | chlorination of a saturated carbon | -1.182 |
| CC(=O)CCPC=O + [H][H] (hydrogen) = CC(=O)CCPCO | hydrogenation of the C=O bond | -0.844 |
| CC(=O)CCPC=O + [H][H] (hydrogen) = CC(O)CCPC=O | hydrogenation of the C=O bond | -0.557 |